Computed bond lengths and angles (isolated molecules, atoms numbered as in the SMILES, hydrogens last)

**CS(=O)(=O)[C@@H]1CCCS[C@@H](/N=C/Nc2c([N+](=O)[O-])noc2Cl)C1**

bond	length (Å)
C1-S2	1.768
S2=O3	1.438
S2=O4	1.435
S2-C5	1.794
C5-C6	1.531
C6-C7	1.525
C7-C8	1.525
C8-S9	1.813
S9-C10	1.827
C10-N11	1.451
N11=C12	1.269
C12-N13	1.379
N13-C14	1.386
C14:C15	1.418
C15-N16	1.452
N16=O17	1.218
N16-O18	1.219
C15:N19	1.304
N19:O20	1.385
O20:C21	1.343
C21-Cl22	1.684
C10-C23	1.520
C23-C5	1.533
C21:C14	1.358
C1-H24	1.088
C1-H25	1.087
C1-H26	1.087
C5-H27	1.093
C6-H28	1.089
C6-H29	1.093
C7-H30	1.093
C7-H31	1.091
C8-H32	1.090
C8-H33	1.090
C10-H34	1.095
C12-H35	1.090
N13-H36	1.005
C23-H37	1.091
C23-H38	1.089

angle	value (degrees)
C1-S2-O3	108.5
C1-S2-O4	107.4
C1-S2-C5	103.4
O3-S2-O4	119.4
O3-S2-C5	108.5
O4-S2-C5	108.5
S2-C5-C6	108.2
S2-C5-C23	110.2
C6-C5-C23	112.8
C5-C6-C7	113.7
C6-C7-C8	116.2
C7-C8-S9	114.1
C8-S9-C10	103.8
S9-C10-N11	105.6

**CS(=O)(=O)[C@@H]1CCCS[C@H](/N=C/Nc2c([N+](=O)[O-])noc2Cl)C1**

bond	length (Å)
C1-S2	1.769
S2=O3	1.435
S2=O4	1.436
S2-C5	1.790
C5-C6	1.530
C6-C7	1.527
C7-C8	1.525
C8-S9	1.811
S9-C10	1.818
C10-N11	1.447
N11=C12	1.267
C12-N13	1.382
N13-C14	1.386
C14:C15	1.418
C15-N16	1.448
N16=O17	1.231
N16-O18	1.211
C15:N19	1.306
N19:O20	1.376
O20:C21	1.348
C21-Cl22	1.676
C10-C23	1.527
C23-C5	1.529
C21:C14	1.364
C1-H24	1.087
C1-H25	1.086
C1-H26	1.088
C5-H27	1.095
C6-H28	1.090
C6-H29	1.094
C7-H30	1.091
C7-H31	1.093
C8-H32	1.091
C8-H33	1.090
C10-H34	1.098
C12-H35	1.091
N13-H36	1.007
C23-H37	1.091
C23-H38	1.091

angle	value (degrees)
C1-S2-O3	107.8
C1-S2-O4	107.7
C1-S2-C5	104.9
O3-S2-O4	119.8
O3-S2-C5	108.0
O4-S2-C5	107.6
S2-C5-C6	111.0
S2-C5-C23	110.8
C6-C5-C23	113.3
C5-C6-C7	114.4
C6-C7-C8	116.0
C7-C8-S9	113.6
C8-S9-C10	102.7
S9-C10-N11	110.6

**CS(=O)(=O)[C@@H]1CCCS[C@H](/N=C\Nc2c([N+](=O)[O-])noc2Cl)C1**

bond	length (Å)
C1-S2	1.768
S2=O3	1.436
S2=O4	1.436
S2-C5	1.793
C5-C6	1.539
C6-C7	1.526
C7-C8	1.521
C8-S9	1.814
S9-C10	1.828
C10-N11	1.453
N11=C12	1.272
C12-N13	1.386
N13-C14	1.380
C14:C15	1.421
C15-N16	1.448
N16=O17	1.212
N16-O18	1.229
C15:N19	1.306
N19:O20	1.373
O20:C21	1.349
C21-Cl22	1.683
C10-C23	1.550
C23-C5	1.526
C21:C14	1.365
C1-H24	1.088
C1-H25	1.086
C1-H26	1.086
C5-H27	1.090
C6-H28	1.092
C6-H29	1.092
C7-H30	1.090
C7-H31	1.092
C8-H32	1.089
C8-H33	1.091
C10-H34	1.096
C12-H35	1.085
N13-H36	1.014
C23-H37	1.089
C23-H38	1.090

angle	value (degrees)
C1-S2-O3	107.5
C1-S2-O4	108.0
C1-S2-C5	103.7
O3-S2-O4	119.7
O3-S2-C5	107.9
O4-S2-C5	109.0
S2-C5-C6	110.5
S2-C5-C23	107.0
C6-C5-C23	114.5
C5-C6-C7	115.0
C6-C7-C8	116.1
C7-C8-S9	114.3
C8-S9-C10	101.0
S9-C10-N11	113.2

**NC[C@@H](NCCl)C(=O)O**

bond	length (Å)
N1-C2	1.468
C2-C3	1.528
C3-N4	1.445
N4-C5	1.403
C5-Cl6	1.849
C3-C7	1.529
C7=O8	1.203
C7-O9	1.330
N1-H10	1.010
N1-H11	1.012
C2-H12	1.089
C2-H13	1.092
C3-H14	1.101
N4-H15	1.013
C5-H16	1.084
C5-H17	1.082
O9-H18	0.987

angle	value (degrees)
N1-C2-C3	109.5
C2-C3-N4	110.9
C2-C3-C7	112.5
N4-C3-C7	108.2
C3-N4-C5	116.8
N4-C5-Cl6	114.7
C3-C7-O8	122.0
C3-C7-O9	115.5
O8-C7-O9	122.4

**Cc1ccc(/N=C/C=C\c2ccc(Cl)cc2)cc1**

bond	length (Å)
C1-C2	1.503
C2:C3	1.394
C3:C4	1.390
C4:C5	1.396
C5-N6	1.410
N6=C7	1.281
C7-C8	1.452
C8=C9	1.346
C9-C10	1.470
C10:C11	1.398
C11:C12	1.389
C12:C13	1.388
C13-Cl14	1.730
C13:C15	1.389
C15:C16	1.388
C5:C17	1.395
C17:C18	1.387
C18:C2	1.396
C16:C10	1.399
C1-H19	1.089
C1-H20	1.091
C1-H21	1.089
C3-H22	1.083
C4-H23	1.082
C7-H24	1.092
C8-H25	1.082
C9-H26	1.084
C11-H27	1.081
C12-H28	1.080
C15-H29	1.080
C16-H30	1.082
C17-H31	1.081
C18-H32	1.082

angle	value (degrees)
C1-C2-C3	121.0
C1-C2-C18	120.9
C3-C2-C18	118.1
C2-C3-C4	121.3
C3-C4-C5	120.2
C4-C5-N6	123.3
C4-C5-C17	118.9
N6-C5-C17	117.7
C5-N6-C7	117.9
N6-C7-C8	120.1
C7-C8-C9	125.5
C8-C9-C10	127.0
C9-C10-C11	122.4
C9-C10-C16	119.3

**Cc1ccc(/N=C\C=C/c2ccc(Cl)cc2)cc1**

bond	length (Å)
C1-C2	1.503
C2:C3	1.397
C3:C4	1.386
C4:C5	1.397
C5-N6	1.409
N6=C7	1.282
C7-C8	1.462
C8=C9	1.347
C9-C10	1.467
C10:C11	1.399
C11:C12	1.387
C12:C13	1.389
C13-Cl14	1.729
C13:C15	1.388
C15:C16	1.389
C5:C17	1.394
C17:C18	1.391
C18:C2	1.392
C16:C10	1.399
C1-H19	1.091
C1-H20	1.088
C1-H21	1.089
C3-H22	1.083
C4-H23	1.081
C7-H24	1.086
C8-H25	1.082
C9-H26	1.084
C11-H27	1.082
C12-H28	1.080
C15-H29	1.080
C16-H30	1.081
C17-H31	1.082
C18-H32	1.083

angle	value (degrees)
C1-C2-C3	120.7
C1-C2-C18	121.3
C3-C2-C18	118.0
C2-C3-C4	121.3
C3-C4-C5	120.2
C4-C5-N6	118.4
C4-C5-C17	119.0
N6-C5-C17	122.5
C5-N6-C7	120.0
N6-C7-C8	127.3
C7-C8-C9	124.8
C8-C9-C10	127.2
C9-C10-C11	119.0
C9-C10-C16	122.7